**Computed conformers (gas phase, atoms numbered as in the SMILES, hydrogens last, machine-learned potential, ±0.1 kcal/mol)**

CC(C)(C)C[C@H](C#N)CC=O:

conformer: shape, energy above the lowest (kcal/mol)
- 1: C1-C2-C5-C6 55°; C2-C5-C6-C7 -82°; C5-C6-C9-C10 -75°; C6-C9-C10-O11 -6°, 0.00
- 2: C1-C2-C5-C6 60°; C2-C5-C6-C7 -78°; C5-C6-C9-C10 -168°; C6-C9-C10-O11 10°, 1.23
- 3: C1-C2-C5-C6 58°; C2-C5-C6-C7 -79°; C5-C6-C9-C10 58°; C6-C9-C10-O11 -125°, 1.84
- 4: C1-C2-C5-C6 176°; C2-C5-C6-C7 -82°; C5-C6-C9-C10 -70°; C6-C9-C10-O11 123°, 1.90
- 5: C1-C2-C5-C6 -175°; C2-C5-C6-C7 -141°; C5-C6-C9-C10 -164°; C6-C9-C10-O11 10°, 2.09

C#Cc1cc(C(F)(F)F)n[nH]1:

- 1: C4-C5-C6-F7 0°, 0.00
- 2: C4-C5-C6-F7 -179°, 0.25